Computed effects of one substituent (gas phase, 298.15 K, ±0.5 kcal/mol):

**Bond dissociation enthalpy**

{"substituent": "4-fluorophenyl", "molecule": "C=CNC(=O)Nc1ccc(F)cc1", "product": "C=C[NH] + O=[C]Nc1ccc(F)cc1", "bond_dissociation_enthalpy_kcal_per_mol": 80.7}
{"substituent": "H", "molecule": "C=CNC(N)=O", "product": "C=C[NH] + N[C]=O", "bond_dissociation_enthalpy_kcal_per_mol": 81.1}
{"substituent": "carboxymethyl", "molecule": "C=CNC(=O)NCC(=O)O", "product": "C=C[NH] + O=[C]NCC(=O)O", "bond_dissociation_enthalpy_kcal_per_mol": 82.1}
{"substituent": "propynyl", "molecule": "C=CNC(=O)NC#CC", "product": "C=C[NH] + CC#CN[C]=O", "bond_dissociation_enthalpy_kcal_per_mol": 86.5}
{"substituent": "methylsulfonyl", "molecule": "C=CNC(=O)NS(C)(=O)=O", "product": "C=C[NH] + CS(=O)(=O)N[C]=O", "bond_dissociation_enthalpy_kcal_per_mol": 86.6}
{"substituent": "cyano", "molecule": "C=CNC(=O)NC#N", "product": "C=C[NH] + N#CN[C]=O", "bond_dissociation_enthalpy_kcal_per_mol": 88.2}

{"substituent": "amino", "molecule": "CSCNC(=O)OCN", "product": "[CH2]SC + [NH]C(=O)OCN", "bond_dissociation_enthalpy_kcal_per_mol": 88.0}
{"substituent": "ethyl", "molecule": "CCCOC(=O)NCSC", "product": "CCCOC([NH])=O + [CH2]SC", "bond_dissociation_enthalpy_kcal_per_mol": 89.3}
{"substituent": "tert-butyl", "molecule": "CSCNC(=O)OCC(C)(C)C", "product": "[CH2]SC + CC(C)(C)COC([NH])=O", "bond_dissociation_enthalpy_kcal_per_mol": 89.3}
{"substituent": "aminomethyl", "molecule": "CSCNC(=O)OCCN", "product": "[CH2]SC + [NH]C(=O)OCCN", "bond_dissociation_enthalpy_kcal_per_mol": 89.4}
{"substituent": "H", "molecule": "COC(=O)NCSC", "product": "COC([NH])=O + [CH2]SC", "bond_dissociation_enthalpy_kcal_per_mol": 89.4}
{"substituent": "methyl", "molecule": "CCOC(=O)NCSC", "product": "CCOC([NH])=O + [CH2]SC", "bond_dissociation_enthalpy_kcal_per_mol": 89.4}
{"substituent": "dimethylamino", "molecule": "CSCNC(=O)OCN(C)C", "product": "[CH2]SC + CN(C)COC([NH])=O", "bond_dissociation_enthalpy_kcal_per_mol": 89.5}
{"substituent": "vinyl", "molecule": "C=CCOC(=O)NCSC", "product": "C=CCOC([NH])=O + [CH2]SC", "bond_dissociation_enthalpy_kcal_per_mol": 89.5}
{"substituent": "isopropyl", "molecule": "CSCNC(=O)OCC(C)C", "product": "[CH2]SC + CC(C)COC([NH])=O", "bond_dissociation_enthalpy_kcal_per_mol": 89.5}
{"substituent": "cyclopropyl", "molecule": "CSCNC(=O)OCC1CC1", "product": "[CH2]SC + [NH]C(=O)OCC1CC1", "bond_dissociation_enthalpy_kcal_per_mol": 89.7}
{"substituent": "ethynyl", "molecule": "C#CCOC(=O)NCSC", "product": "C#CCOC([NH])=O + [CH2]SC", "bond_dissociation_enthalpy_kcal_per_mol": 90.0}
{"substituent": "methoxy", "molecule": "COCOC(=O)NCSC", "product": "COCOC([NH])=O + [CH2]SC", "bond_dissociation_enthalpy_kcal_per_mol": 90.1}
{"substituent": "carbamoyl", "molecule": "CSCNC(=O)OCC(N)=O", "product": "[CH2]SC + [NH]C(=O)OCC(N)=O", "bond_dissociation_enthalpy_kcal_per_mol": 90.2}
{"substituent": "methylthio", "molecule": "CSCNC(=O)OCSC", "product": "[CH2]SC + CSCOC([NH])=O", "bond_dissociation_enthalpy_kcal_per_mol": 90.3}
{"substituent": "benzyl", "molecule": "CSCNC(=O)OCCc1ccccc1", "product": "[CH2]SC + [NH]C(=O)OCCc1ccccc1", "bond_dissociation_enthalpy_kcal_per_mol": 90.4}
{"substituent": "phenyl", "molecule": "CSCNC(=O)OCc1ccccc1", "product": "[CH2]SC + [NH]C(=O)OCc1ccccc1", "bond_dissociation_enthalpy_kcal_per_mol": 90.4}
{"substituent": "acetamido", "molecule": "CSCNC(=O)OCNC(C)=O", "product": "[CH2]SC + CC(=O)NCOC([NH])=O", "bond_dissociation_enthalpy_kcal_per_mol": 90.6}
{"substituent": "mercapto", "molecule": "CSCNC(=O)OCS", "product": "[CH2]SC + [NH]C(=O)OCS", "bond_dissociation_enthalpy_kcal_per_mol": 90.6}
{"substituent": "hydroxymethyl", "molecule": "CSCNC(=O)OCCO", "product": "[CH2]SC + [NH]C(=O)OCCO", "bond_dissociation_enthalpy_kcal_per_mol": 90.7}
{"substituent": "fluoro", "molecule": "CSCNC(=O)OCF", "product": "[CH2]SC + [NH]C(=O)OCF", "bond_dissociation_enthalpy_kcal_per_mol": 90.7}
{"substituent": "hydroxy", "molecule": "CSCNC(=O)OCO", "product": "[CH2]SC + [NH]C(=O)OCO", "bond_dissociation_enthalpy_kcal_per_mol": 90.8}
{"substituent": "acetoxy", "molecule": "CSCNC(=O)OCOC(C)=O", "product": "[CH2]SC + CC(=O)OCOC([NH])=O", "bond_dissociation_enthalpy_kcal_per_mol": 90.8}
{"substituent": "acetyl", "molecule": "CSCNC(=O)OCC(C)=O", "product": "[CH2]SC + CC(=O)COC([NH])=O", "bond_dissociation_enthalpy_kcal_per_mol": 91.0}
{"substituent": "formyl", "molecule": "CSCNC(=O)OCC=O", "product": "[CH2]SC + [NH]C(=O)OCC=O", "bond_dissociation_enthalpy_kcal_per_mol": 91.0}
{"substituent": "methoxycarbonyl", "molecule": "COC(=O)COC(=O)NCSC", "product": "COC(=O)COC([NH])=O + [CH2]SC", "bond_dissociation_enthalpy_kcal_per_mol": 91.1}
{"substituent": "chloro", "molecule": "CSCNC(=O)OCCl", "product": "[CH2]SC + [NH]C(=O)OCCl", "bond_dissociation_enthalpy_kcal_per_mol": 91.1}
{"substituent": "carboxy", "molecule": "CSCNC(=O)OCC(=O)O", "product": "[CH2]SC + [NH]C(=O)OCC(=O)O", "bond_dissociation_enthalpy_kcal_per_mol": 91.2}
{"substituent": "trifluoromethyl", "molecule": "CSCNC(=O)OCC(F)(F)F", "product": "[CH2]SC + [NH]C(=O)OCC(F)(F)F", "bond_dissociation_enthalpy_kcal_per_mol": 91.2}
{"substituent": "cyano", "molecule": "CSCNC(=O)OCC#N", "product": "[CH2]SC + N#CCOC([NH])=O", "bond_dissociation_enthalpy_kcal_per_mol": 91.3}
{"substituent": "bromo", "molecule": "CSCNC(=O)OCBr", "product": "[CH2]SC + [NH]C(=O)OCBr", "bond_dissociation_enthalpy_kcal_per_mol": 91.6}
{"substituent": "methylsulfonyl", "molecule": "CSCNC(=O)OCS(C)(=O)=O", "product": "[CH2]SC + CS(=O)(=O)COC([NH])=O", "bond_dissociation_enthalpy_kcal_per_mol": 92.2}
{"substituent": "nitro", "molecule": "CSCNC(=O)OC[N+](=O)[O-]", "product": "[CH2]SC + [NH]C(=O)OC[N+](=O)[O-]", "bond_dissociation_enthalpy_kcal_per_mol": 92.4}

**Proton affinity**

{"substituent": "nitro", "molecule": "NCCNc1cccc([N+](=O)[O-])c1", "product": "NCC[NH2+]c1cccc([N+](=O)[O-])c1", "proton_affinity_kcal_per_mol": 217.6}
{"substituent": "cyano", "molecule": "N#Cc1cccc(NCCN)c1", "product": "N#Cc1cccc([NH2+]CCN)c1", "proton_affinity_kcal_per_mol": 217.9}
{"substituent": "trifluoromethyl", "molecule": "NCCNc1cccc(C(F)(F)F)c1", "product": "NCC[NH2+]c1cccc(C(F)(F)F)c1", "proton_affinity_kcal_per_mol": 221.1}
{"substituent": "methylsulfonyl", "molecule": "CS(=O)(=O)c1cccc(NCCN)c1", "product": "CS(=O)(=O)c1cccc([NH2+]CCN)c1", "proton_affinity_kcal_per_mol": 221.4}
{"substituent": "bromo", "molecule": "NCCNc1cccc(Br)c1", "product": "NCC[NH2+]c1cccc(Br)c1", "proton_affinity_kcal_per_mol": 223.1}
{"substituent": "fluoro", "molecule": "NCCNc1cccc(F)c1", "product": "NCC[NH2+]c1cccc(F)c1", "proton_affinity_kcal_per_mol": 223.1}
{"substituent": "chloro", "molecule": "NCCNc1cccc(Cl)c1", "product": "NCC[NH2+]c1cccc(Cl)c1", "proton_affinity_kcal_per_mol": 223.4}
{"substituent": "formyl", "molecule": "NCCNc1cccc(C=O)c1", "product": "NCC[NH2+]c1cccc(C=O)c1", "proton_affinity_kcal_per_mol": 223.7}
{"substituent": "carboxy", "molecule": "NCCNc1cccc(C(=O)O)c1", "product": "NCC[NH2+]c1cccc(C(=O)O)c1", "proton_affinity_kcal_per_mol": 224.7}
{"substituent": "ethynyl", "molecule": "C#Cc1cccc(NCCN)c1", "product": "C#Cc1cccc([NH2+]CCN)c1", "proton_affinity_kcal_per_mol": 225.7}
{"substituent": "methoxycarbonyl", "molecule": "COC(=O)c1cccc(NCCN)c1", "product": "COC(=O)c1cccc([NH2+]CCN)c1", "proton_affinity_kcal_per_mol": 225.8}
{"substituent": "mercapto", "molecule": "NCCNc1cccc(S)c1", "product": "NCC[NH2+]c1cccc(S)c1", "proton_affinity_kcal_per_mol": 225.9}
{"substituent": "acetyl", "molecule": "CC(=O)c1cccc(NCCN)c1", "product": "CC(=O)c1cccc([NH2+]CCN)c1", "proton_affinity_kcal_per_mol": 226.1}
{"substituent": "carbamoyl", "molecule": "NCCNc1cccc(C(N)=O)c1", "product": "NCC[NH2+]c1cccc(C(N)=O)c1", "proton_affinity_kcal_per_mol": 226.5}
{"substituent": "H", "molecule": "NCCNc1ccccc1", "product": "NCC[NH2+]c1ccccc1", "proton_affinity_kcal_per_mol": 227.5}
{"substituent": "hydroxy", "molecule": "NCCNc1cccc(O)c1", "product": "NCC[NH2+]c1cccc(O)c1", "proton_affinity_kcal_per_mol": 227.5}
{"substituent": "vinyl", "molecule": "C=Cc1cccc(NCCN)c1", "product": "C=Cc1cccc([NH2+]CCN)c1", "proton_affinity_kcal_per_mol": 227.9}
{"substituent": "methylthio", "molecule": "CSc1cccc(NCCN)c1", "product": "CSc1cccc([NH2+]CCN)c1", "proton_affinity_kcal_per_mol": 228.7}
{"substituent": "phenyl", "molecule": "NCCNc1cccc(-c2ccccc2)c1", "product": "NCC[NH2+]c1cccc(-c2ccccc2)c1", "proton_affinity_kcal_per_mol": 228.8}
{"substituent": "methyl", "molecule": "Cc1cccc(NCCN)c1", "product": "Cc1cccc([NH2+]CCN)c1", "proton_affinity_kcal_per_mol": 228.9}
{"substituent": "acetoxy", "molecule": "CC(=O)Oc1cccc(NCCN)c1", "product": "CC(=O)Oc1cccc([NH2+]CCN)c1", "proton_affinity_kcal_per_mol": 229.3}
{"substituent": "ethyl", "molecule": "CCc1cccc(NCCN)c1", "product": "CCc1cccc([NH2+]CCN)c1", "proton_affinity_kcal_per_mol": 229.4}
{"substituent": "methoxy", "molecule": "COc1cccc(NCCN)c1", "product": "COc1cccc([NH2+]CCN)c1", "proton_affinity_kcal_per_mol": 229.5}
{"substituent": "cyclopropyl", "molecule": "NCCNc1cccc(C2CC2)c1", "product": "NCC[NH2+]c1cccc(C2CC2)c1", "proton_affinity_kcal_per_mol": 229.5}
{"substituent": "isopropyl", "molecule": "CC(C)c1cccc(NCCN)c1", "product": "CC(C)c1cccc([NH2+]CCN)c1", "proton_affinity_kcal_per_mol": 229.6}
{"substituent": "hydroxymethyl", "molecule": "NCCNc1cccc(CO)c1", "product": "NCC[NH2+]c1cccc(CO)c1", "proton_affinity_kcal_per_mol": 230.0}
{"substituent": "tert-butyl", "molecule": "CC(C)(C)c1cccc(NCCN)c1", "product": "CC(C)(C)c1cccc([NH2+]CCN)c1", "proton_affinity_kcal_per_mol": 230.3}
{"substituent": "amino", "molecule": "NCCNc1cccc(N)c1", "product": "NCC[NH2+]c1cccc(N)c1", "proton_affinity_kcal_per_mol": 230.5}
{"substituent": "aminomethyl", "molecule": "NCCNc1cccc(CN)c1", "product": "NCC[NH2+]c1cccc(CN)c1", "proton_affinity_kcal_per_mol": 231.2}
{"substituent": "acetamido", "molecule": "CC(=O)Nc1cccc(NCCN)c1", "product": "CC(=O)Nc1cccc([NH2+]CCN)c1", "proton_affinity_kcal_per_mol": 232.3}
{"substituent": "benzyl", "molecule": "NCCNc1cccc(Cc2ccccc2)c1", "product": "NCC[NH2+]c1cccc(Cc2ccccc2)c1", "proton_affinity_kcal_per_mol": 232.5}
{"substituent": "dimethylamino", "molecule": "CN(C)c1cccc(NCCN)c1", "product": "CN(C)c1cccc([NH2+]CCN)c1", "proton_affinity_kcal_per_mol": 233.3}